Computed interaction energies (isolated molecules, molecules kept rigid in the shapes that they have in contact, zero with the same shapes far apart, from a machine-learned potential, ±0.1 kcal/mol)

CCC[P@@H]Br and c1cc[nH]c1, Br···N

distance (Å): interaction energy (kcal/mol)
3.16: -4.1
3.36: -6.2
3.56: -6.7
3.76: -6.4
3.96: -5.8
4.26: -4.7
4.56: -3.7
5.06: -2.4
5.56: -1.5
6.56: -0.7
7.56: -0.3
9.56: -0.1

CCCN(C)C and S, N···S

2.99: -2.6
3.19: -4.9
3.39: -5.4
3.59: -5.1
3.79: -4.5
4.09: -3.4
4.39: -2.5
4.89: -1.5
5.39: -0.9
6.39: -0.4
7.39: -0.2
9.39: -0.1

C[C@@H](S)C#N and N#Cc1ccccc1, S···N

3.14: -5.0
3.34: -7.6
3.54: -8.2
3.74: -7.8
3.94: -7.0
4.24: -5.7
4.54: -4.5
5.04: -3.0
5.54: -2.0
6.54: -1.0
7.54: -0.6
9.54: -0.2

C#C[C@@H]1C=N1 and Fc1ccccc1, C···C

2.89: -2.4
3.09: -4.0
3.29: -4.4
3.49: -4.1
3.69: -3.7
3.99: -2.9
4.29: -2.2
4.79: -1.3
5.29: -0.8
6.29: -0.3
7.29: -0.2
9.29: 0.0

CC(=O)C[SiH2]F and c1cc[nH]c1, Si···C

3.25: -3.9
3.45: -6.8
3.65: -7.5
3.85: -7.1
4.05: -6.3
4.35: -5.1
4.65: -3.9
5.15: -2.6
5.65: -1.7
6.65: -0.8
7.65: -0.5
9.65: -0.2

FC=C=CS and CC#N, C···N

2.92: -2.2
3.12: -4.2
3.32: -4.7
3.52: -4.4
3.72: -3.9
4.02: -3.1
4.32: -2.4
4.82: -1.6
5.32: -1.1
6.32: -0.5
7.32: -0.3
9.32: -0.1